Effects of one substituent, computed (isolated molecules, 298.15 K, from a machine-learned potential, ±0.5 kcal/mol):

Bond dissociation enthalpy

substituent	molecule	product	bond dissociation enthalpy (kcal/mol)
bromo	N#CCc1ccc(Br)o1	N#CCc1[c]cc(Br)o1 + [H]	119.4
H	N#CCc1ccco1 (2-cyanomethylfuran)	N#CCc1[c]cco1 + [H]	119.5
dimethylamino	CN(C)c1ccc(CC#N)o1	CN(C)c1c[c]c(CC#N)o1 + [H]	119.9
4-methoxyphenyl	COc1ccc(-c2ccc(CC#N)o2)cc1	COc1ccc(-c2c[c]c(CC#N)o2)cc1 + [H]	121.0
formyl	N#CCc1ccc(C=O)o1	N#CCc1[c]cc(C=O)o1 + [H]	121.2
difluoromethyl	N#CCc1ccc(C(F)F)o1	N#CCc1[c]cc(C(F)F)o1 + [H]	121.2

substituent	molecule	product	bond dissociation enthalpy (kcal/mol)
ethynyl	C#CCNC(=O)NCC#N	C#C[CH]NC(=O)NCC#N + [H]	82.7
phenyl	N#CCNC(=O)NCc1ccccc1	N#CCNC(=O)N[CH]c1ccccc1 + [H]	84.4
carbamoyl	N#CCNC(=O)NCC(N)=O	N#CCNC(=O)N[CH]C(N)=O + [H]	84.5
cyano	N#CCNC(=O)NCC#N	N#C[CH]NC(=O)NCC#N + [H]	85.5
cyclopropyl	N#CCNC(=O)NCC1CC1	N#CCNC(=O)N[CH]C1CC1 + [H]	92.4
amino	N#CCNC(=O)NCN	N#CCNC(=O)N[CH]N + [H]	92.6
aminomethyl	N#CCNC(=O)NCCN	N#CCNC(=O)N[CH]CN + [H]	95.0
bromo	N#CCNC(=O)NCBr	N#CCNC(=O)N[CH]Br + [H]	96.8

Deprotonation enthalpy

substituent	molecule	product	deprotonation enthalpy (kcal/mol)
nitro	NCNC[N+](=O)[O-]	NCN[CH-][N+](=O)[O-]	351.7
formyl	NCNCC=O	NCN[CH-]C=O	358.0
acetyl	CC(=O)CNCN	CC(=O)[CH-]NCN	359.0
methylsulfonyl	CS(=O)(=O)CNCN	CS(=O)(=O)[CH-]NCN	367.1
carboxy	NCNCC(=O)O	NCN[CH-]C(=O)O	368.0
methoxycarbonyl	COC(=O)CNCN	COC(=O)[CH-]NCN	368.2
cyano	N#CCNCN	N#C[CH-]NCN	369.7
carbamoyl	NCNCC(N)=O	NCN[CH-]C(N)=O	370.7